## Bonds broken and formed (calculated, gas phase, 298.15 K, bond dissociation enthalpies in kcal/mol, from a machine-learned potential, ±0.5 kcal/mol)

COc1nc(C#N)cs1 + CCl (chloromethane) → CC#N (acetonitrile) + COc1nc(Cl)cs1: ΔH -2.2 kcal/mol
  broken: C-C in COc1nc(C#N)cs1 133.6, C-Cl in CCl (chloromethane) 83.6
  formed: C-C in CC#N (acetonitrile) 122.3, C-Cl in COc1nc(Cl)cs1 97.1

C#CCOC(=O)CC(C)C + F (hydrogen fluoride) → CF (fluoromethane) + C#CCOC(=O)CCC: ΔH 15.7 kcal/mol
  broken: C-C in C#CCOC(=O)CC(C)C 89.3, F-H in F (hydrogen fluoride) 136.3
  formed: C-F in CF (fluoromethane) 110.3, C-H in C#CCOC(=O)CCC 99.6